**Geometry, computed (gas phase, Å, at the energy minimum)**

O=[N+]([O-])[C@H]1CCC[C@H]1F, C5H8FNO2

Rotational constants (GHz): 2.896, 1.339, 1.140

17
O=[N+]([O-])[C@H]1CCC[C@H]1F C5H8FNO2
H -0.359 2.037 -0.634
C 1.422 -0.628 0.528
C 1.382 0.835 0.020
H 2.150 1.061 -0.716
H 1.742 -0.659 1.567
H -0.115 -1.751 -0.542
C -0.014 -1.174 0.373
F 0.013 0.523 -1.893
H -0.328 -1.802 1.202
C -0.851 0.085 0.247
O -2.875 0.913 -0.490
O -2.543 -1.220 -0.706
H 1.495 1.538 0.844
H 2.124 -1.230 -0.043
N -2.202 -0.101 -0.371
H -1.048 0.558 1.208
C 0.008 1.016 -0.593

O=[N+]([O-])[C@H]1CCC[C@@H]1F, C5H8FNO2

Rotational constants (GHz): 2.645, 1.287, 1.131

17
O=[N+]([O-])[C@H]1CCC[C@@H]1F C5H8FNO2
C 0.141 0.878 0.432
C -0.701 -1.324 -0.159
H -0.695 -0.538 1.899
H 0.675 1.361 -1.634
H -0.338 1.849 0.485
H -1.595 -1.941 -0.199
O 1.636 2.036 1.792
O 1.847 -0.118 1.641
H -1.298 -0.087 -1.824
C -0.393 -0.563 -1.446
C 0.614 0.495 -0.982
H 0.011 -1.195 -2.233
H 1.605 0.048 -0.908
C -0.842 -0.222 0.870
N 1.300 0.943 1.369
F -2.119 0.326 0.776
H 0.149 -1.948 0.121

O=C(O)C[C@H](Cl)CC(F)(F)F, C5H6ClF3O2

Rotational constants (GHz): 1.421, 0.531, 0.449

17
O=C(O)C[C@H](Cl)CC(F)(F)F C5H6ClF3O2
F -0.144 1.854 -2.024
H 0.055 1.755 1.234
H -0.636 -0.770 1.461
H 1.098 -0.117 -0.962
H -0.454 -4.023 0.543
Cl 2.152 -0.309 1.110
C -0.071 -2.268 0.040
O -0.677 -3.140 0.865
H 1.377 2.132 0.132
F -1.760 1.660 -0.614
O 0.608 -2.606 -0.892
C -0.513 2.131 -0.768
H -1.276 -0.564 -0.166
C 0.455 1.564 0.239
C -0.389 -0.842 0.404
F -0.583 3.460 -0.654
C 0.758 0.084 0.050

NS(=O)(=O)c1cnc(B(O)O)[nH]1, C3H6BN3O4S

Rotational constants (GHz): 2.113, 0.427, 0.382

18
NS(=O)(=O)c1cnc(B(O)O)[nH]1 C3H6BN3O4S
H 1.608 -2.054 -2.763
O 0.822 -2.865 -0.592
C 0.847 -0.422 0.115
O -3.342 0.672 0.305
N -0.510 -0.304 0.018
O -2.513 2.547 1.495
N 1.927 -1.324 -2.143
O 2.985 -1.782 0.069
H -1.134 -0.981 -0.389
C 1.278 0.680 0.813
H 2.287 0.926 1.090
B -2.314 1.387 0.828
N 0.208 1.460 1.139
H 2.870 -1.019 -2.333
H -4.195 1.077 0.471
H -1.674 2.909 1.800
C -0.865 0.843 0.652
S 1.716 -1.752 -0.575

CC(=O)CC[C@H](COC(C)=O)Cc1ccccc1, C15H20O3

Rotational constants (GHz): 0.764, 0.237, 0.204

38
CC(=O)CC[C@H](COC(C)=O)Cc1ccccc1 C15H20O3
O -1.856 1.226 2.729
O -0.996 -1.949 2.239
C 3.406 -1.637 -2.009
H -3.134 2.430 0.474
C -0.106 -1.141 2.329
H -0.873 0.575 -1.633
C 3.176 -1.726 -3.377
H 3.693 -2.468 -3.968
H 1.031 2.158 -1.556
C -2.642 0.943 1.850
H 2.099 -0.910 -5.046
C -1.083 1.884 0.054
H 4.103 -2.312 -1.532
H -3.555 -0.954 1.658
H -1.395 -0.876 0.272
C 0.624 -0.790 3.587
H -0.529 2.152 0.955
C 1.839 0.203 -1.844
C 2.741 -0.679 -1.250
C 1.618 0.105 -3.218
C 2.279 -0.851 -3.981
C -0.349 0.764 -0.688
C -3.802 0.017 2.090
H 0.104 -1.343 -0.522
H -2.982 0.860 -0.270
C 1.083 1.208 -1.019
H 0.925 0.788 -3.695
H -3.966 -0.108 3.156
H 0.213 0.151 3.950
H 0.463 -1.566 4.327
C -0.378 -0.556 0.057
C -2.512 1.530 0.454
H 1.684 -0.652 3.393
H 1.614 1.394 -0.085
H -1.090 2.763 -0.592
H -4.702 0.384 1.600
H 2.917 -0.614 -0.184
O 0.336 -0.402 1.293

O=C(Cc1ccc(F)cc1)C[C@H](O)CO, C11H13FO3

Rotational constants (GHz): 1.137, 0.259, 0.242

28
O=C(Cc1ccc(F)cc1)C[C@H](O)CO C11H13FO3
C -2.004 -1.484 0.361
H 1.615 -0.766 -1.629
H -4.136 -1.510 0.334
C 1.639 3.111 -0.668
C -0.823 -1.135 -0.532
C -3.321 -1.335 -0.373
H -0.860 -1.743 -1.442
O -1.955 -2.839 0.778
H -2.007 -0.818 1.232
F 1.895 4.685 1.052
H -3.204 -3.099 -1.107
H 2.107 0.295 1.941
C 1.711 -0.700 -0.545
C 0.520 -1.360 0.114
C 1.853 3.400 0.666
H 1.510 3.914 -1.378
C 2.024 2.410 1.618
O -3.401 -2.228 -1.466
H -0.880 -0.091 -0.853
O 0.655 -2.015 1.131
H 2.608 -1.232 -0.231
C 1.981 1.084 1.211
H 2.187 2.682 2.650
H 1.434 1.532 -2.099
C 1.598 1.776 -1.057
C 1.772 0.752 -0.129
H -1.096 -2.958 1.199
H -3.421 -0.328 -0.776